# Reaction energies (calculated, gas phase, 298.15 K, machine-learned potential, ±0.6 kcal/mol)

reaction	heat of reaction (kcal/mol)	ΔG (kcal/mol)
CS(=O)C1=CC2CCC1C2 + Cl (hydrogen chloride) = CS(=O)C1C2CCC(C2)C1Cl	-21.1	-9.8
CS(=O)C1=CC2CCC1C2 + ClCl (chlorine) = CS(=O)C1=CC2CCC1C2Cl + Cl (hydrogen chloride)	-31.7	-31.1
CS(=O)C1=CC2CCC1C2 + [H][H] (hydrogen) = CS(=O)C1CC2CCC1C2	-34.1	-24.9
CS(=O)C1=CC2CCC1C2 + Br (hydrogen bromide) = CS(=O)C1(Br)CC2CCC1C2	-20.9	-9.3
CS(=O)C1=CC2CCC1C2 + ClCl (chlorine) = CS(=O)C1=CC2CC1CC2Cl + Cl (hydrogen chloride)	-30.7	-30.2
CS(=O)C1=CC2CCC1C2 + Cl (hydrogen chloride) = CS(=O)C1(Cl)CC2CCC1C2	-19.4	-7.8
CS(=O)C1=CC2CCC1C2 + BrBr (bromine) = CS(=O)C1(Br)C2CCC(C2)C1Br	-29.6	-17.3
CS(=O)C1=CC2CCC1C2 + O (water) = CS(=O)C1C2CCC(C2)C1O	-16.8	-4.2